**Geometry (calculated, gas phase, Å, at the energy minimum)**

CC(=O)CN(C(=O)O)c1ccc(C(F)(F)F)cc1, C11H10F3NO3:

28
CC(=O)CN(C(=O)O)c1ccc(C(F)(F)F)cc1 C11H10F3NO3
C -0.5255 -0.1981 0.1049
C -0.9047 -1.3547 4.1998
F -1.3910 -0.3390 4.9300
H 2.4179 3.0576 -2.3765
F 0.2556 -1.7141 4.7549
C 0.6153 -0.3325 0.8893
H 1.3843 -0.8223 2.8307
O 2.2717 -0.0687 -1.9138
C -0.7524 -0.9731 2.7587
H 1.5873 -0.1712 0.4462
O -0.6505 -0.0982 -3.4656
H -1.7423 -1.9797 -2.8348
H -0.0941 2.0247 -2.2783
O -1.5132 -1.5700 -1.9935
C 2.4825 2.0999 -2.8935
C -1.7833 -0.4549 0.6486
C -1.8944 -0.8499 1.9713
H -2.8671 -1.0539 2.3953
H 3.5196 1.8316 -3.0648
C 1.7915 1.0221 -2.1095
F -1.7559 -2.3767 4.3540
H -2.6631 -0.3482 0.0328
C -0.8413 -0.4511 -2.3229
H 1.9686 2.2094 -3.8494
H 0.5671 1.9784 -0.6433
C 0.4207 1.3952 -1.5534
C 0.5001 -0.7122 2.2215
N -0.4035 0.2496 -1.2385

Rotational constants (GHz): 0.914, 0.195, 0.174

N[C@H](C(=O)NCF)[N+](=O)[O-], C3H6FN3O3:

16
N[C@H](C(=O)NCF)[N+](=O)[O-] C3H6FN3O3
H -0.8155 -0.0424 1.4720
F -2.7589 -1.9348 0.6211
O 1.7563 2.2657 -0.2886
N 1.2473 1.4529 0.4522
O 0.7186 1.6923 1.5304
H 1.7842 -0.1300 -1.9040
N 2.1610 -0.3541 -0.9944
H 3.0769 0.0425 -0.8617
H -3.1052 0.0086 0.9151
O -0.4051 -0.6040 -1.5956
C 1.2626 -0.0481 0.0256
H -2.6687 -0.4856 -0.7595
C -0.1723 -0.3673 -0.4326
N -1.1044 -0.3343 0.5537
C -2.4709 -0.6214 0.2985
H 1.4941 -0.5401 0.9679

Rotational constants (GHz): 2.404, 0.801, 0.670